Isomers, calculated (gas phase, 298.15 K, machine-learned potential, ±0.013 eV):

C6H7F3O3:

| isomer | relative enthalpy (eV) |
| --- | --- |
| C[C@@H]1COC(=O)[C@H]1OC(F)(F)F | 0.000 |
| C[C@@H]1COC(=O)[C@@H]1OC(F)(F)F | 0.017 |

C12H14N8O2S2:

| isomer | relative enthalpy (eV) |
| --- | --- |
| Cc1ncc(C(=O)N[C@@H]2CCS[C@H](C(=O)Nc3nnsn3)C2)nn1 | 0.000 |
| Cc1ncc(C(=O)N[C@@H]2CCS[C@@H](C(=O)Nc3nnsn3)C2)nn1 | 0.001 |

C16H23ClO3S3:

| isomer | relative enthalpy (eV) |
| --- | --- |
| O=C(O[C@@H]1C[C@@H]2CCS[C@@]23CCO[C@H]3C1)[C@@H]1C[C@@H](S)SC[C@H]1Cl | 0.000 |
| O=C(O[C@@H]1C[C@@H]2CCS[C@@]23CCO[C@@H]3C1)[C@@H]1C[C@@H](S)SC[C@@H]1Cl | 0.077 |
| O=C(O[C@@H]1C[C@@H]2CCS[C@]23CCO[C@H]3C1)[C@@H]1C[C@H](S)SC[C@@H]1Cl | 1.149 |

C14H15N3O:

| isomer | relative enthalpy (eV) |
| --- | --- |
| N[C@@H]1CCc2c(ncc3ccc(/C=N/O)cc23)C1 | 0.000 |
| N[C@@H]1CCc2c(ncc3ccc(/C=N\O)cc23)C1 | 0.128 |

C6H11FS2:

| isomer | relative enthalpy (eV) |
| --- | --- |
| C[C@@H]1SC[C@@H](F)[C@H](C)S1 | 0.000 |
| C[C@@H]1SC[C@@H](F)[C@@H](C)S1 | 0.059 |
| C[C@@H]1SC[C@H](F)[C@H](C)S1 | 0.114 |

C13H20BrN5O3S:

| isomer | relative enthalpy (eV) |
| --- | --- |
| C=C[C@@]12NC[C@]1(Br)S[C@@H](/C(=C/[C@H]1O[C@H]1[N+](=O)[O-])NN)[C@H]2N(C)C | 0.000 |
| C=C[C@@]12NC[C@@]1(Br)S[C@H](/C(=C/[C@H]1O[C@H]1[N+](=O)[O-])NN)[C@H]2N(C)C | 1.125 |
| C=C[C@@]12NC[C@@]1(Br)S[C@@H](/C(=C\[C@@H]1O[C@H]1[N+](=O)[O-])NN)[C@@H]2N(C)C | 1.211 |